Bond lengths and angles of CS[C@@H]1C[C@H](C)C[C@@]2(C(C)(C)C)[C@@H]1[C@H]2C(F)F, calculated (isolated molecules, atoms numbered as in the SMILES, hydrogens last)

bond     length (Å)
C1-S2    1.799
S2-C3    1.818
C3-C4    1.530
C4-C5    1.521
C5-C6    1.521
C5-C7    1.525
C7-C8    1.530
C8-C9    1.540
C9-C10   1.531
C9-C11   1.531
C9-C12   1.530
C8-C13   1.515
C13-C14  1.510
C14-C15  1.489
C15-F16  1.369
C15-F17  1.361
C13-C3   1.516
C14-C8   1.509

angle      value (degrees)
C1-S2-C3   100.6
S2-C3-C4   106.9
S2-C3-C13  113.8
C4-C3-C13  115.7
C3-C4-C5   112.0
C4-C5-C6   111.0
C4-C5-C7   109.0
C6-C5-C7   110.9
C5-C7-C8   113.2
C7-C8-C9   114.7
C7-C8-C13  115.6
C7-C8-C14  117.7
C9-C8-C13  119.9
C9-C8-C14  118.3